**Computed electron affinities of radicals (gas phase, 298.15 K, ±0.6 kcal/mol)**

| radical | anion | electron affinity (kcal/mol) |
| --- | --- | --- |
| CC1CCC(=O)[C](Cc2ccccc2)C1 | CC1CCC(=O)[C-](Cc2ccccc2)C1 | 41.1 |
| CC1C[CH]C(=O)C(Cc2ccccc2)C1 | CC1C[CH-]C(=O)C(Cc2ccccc2)C1 | 42.9 |
| [CH2]S(=O)(=O)c1cc(C(F)(F)F)cc(CO)n1 | [CH2-]S(=O)(=O)c1cc(C(F)(F)F)cc(CO)n1 | 66.3 |
| CS(=O)(=O)c1cc(C(F)(F)F)cc(C[O])n1 | CS(=O)(=O)c1cc(C(F)(F)F)cc(C[O-])n1 | 67.3 |
| [O]C(=O)c1ccc(C=O)s1 | O=Cc1ccc(C(=O)[O-])s1 | 95.7 |